A distorted molecule: computed positions (bohr) and forces (hartree/bohr, ±0.00018); atoms in the order of the SMILES, hydrogens last

**CC/C=C\O**

Energy above the relaxed shape: 0.2569 hartree

atom x y z Fx Fy Fz
C1 -1.357 2.964 1.304 0.1157 -0.3386 0.0934
C2 -0.687 1.054 -0.852 -0.1573 -0.0201 0.0158
C3 -0.580 -2.096 0.208 -0.1655 0.1927 0.0206
C4 1.506 -2.810 -0.201 0.2526 -0.2126 -0.0918
O5 3.576 -2.499 -2.280 -0.0595 0.1140 0.0409
H6 0.880 2.805 2.565 -0.0670 0.0100 -0.0262
H7 -1.687 4.574 1.308 -0.0557 0.2707 -0.0295
H8 -2.781 1.967 2.703 0.0286 0.0210 -0.0263
H9 0.534 2.097 -2.010 0.0278 -0.0104 -0.0264
H10 -2.954 0.858 -1.976 0.0709 0.0093 0.0181
H11 -2.076 -2.639 1.520 0.0102 0.0001 -0.0091
H12 2.015 -5.005 0.051 -0.0107 0.0480 0.0132
H13 3.439 -0.432 -2.627 0.0099 -0.0840 0.0072